Calculated forces (hartree/bohr, ±0.00018) and positions (bohr), distorted molecules. Atoms in the order of the SMILES, hydrogens last

CCc1cccc(C=O)c1

Energy above the relaxed shape: 0.0570 hartree

atom Fx Fy Fz x y z
C1 0.0786 0.0426 -0.1116 -4.624 2.853 -1.006
C2 -0.0344 -0.0225 -0.0393 -1.591 3.030 -1.802
C3 -0.0439 0.0631 -0.0167 -0.085 0.639 -1.110
C4 0.0206 0.0003 0.0410 0.101 -1.387 -2.686
C5 0.0045 -0.0547 -0.0465 1.422 -3.462 -1.827
C6 0.0411 0.0273 0.1013 2.486 -3.606 0.450
C7 -0.0077 -0.0505 -0.0514 2.307 -1.328 2.124
C8 -0.0024 0.0051 0.0088 3.448 -1.425 4.606
O9 0.0071 -0.0109 0.0011 4.610 -3.188 5.463
C10 0.0383 -0.0328 0.0478 0.934 0.732 1.232
H11 -0.0042 0.0047 0.0155 -5.514 4.440 -1.959
H12 -0.0193 -0.0458 -0.0198 -5.275 1.261 -1.880
H13 -0.0142 -0.0003 0.1124 -4.614 2.676 0.809
H14 0.0012 0.0056 0.0274 -1.589 3.131 -3.959
H15 -0.0007 -0.0016 0.0008 -0.727 4.733 -1.042
H16 -0.0212 0.0003 -0.0476 -0.623 -1.308 -4.464
H17 -0.0079 0.0178 0.0052 1.706 -5.162 -3.041
H18 -0.0273 0.0286 -0.0292 3.666 -5.220 1.389
H19 -0.0011 0.0110 0.0047 3.138 0.232 5.783
H20 -0.0070 0.0126 -0.0041 0.827 2.276 2.545

O=[N+]([O-])c1ccc(C(F)(F)F)cc1

Energy above the relaxed shape: 0.0790 hartree

atom Fx Fy Fz x y z
O1 0.0032 -0.0382 0.0209 -0.281 -6.488 2.835
N2 0.0128 -0.0517 0.0344 -1.528 -5.369 1.248
O3 0.0047 0.0138 -0.0024 -3.342 -6.249 0.124
C4 -0.1805 0.0879 -0.1906 -0.508 -3.023 0.999
C5 0.0453 -0.0162 0.0448 -2.191 -1.433 -1.124
C6 -0.0163 -0.0309 0.0003 -1.493 1.033 -1.677
C7 0.0209 -0.0023 0.0179 0.573 2.108 -0.458
C8 0.0015 0.0008 0.0011 1.374 4.748 -1.130
F9 -0.0001 -0.0004 0.0003 -0.585 6.167 -1.849
F10 -0.0005 -0.0003 -0.0001 3.031 4.744 -3.042
F11 -0.0001 0.0001 -0.0004 2.487 5.911 0.814
C12 -0.0092 0.0248 -0.0186 1.960 0.744 1.309
C13 0.1025 0.0076 0.0817 1.277 -1.723 1.877
H14 0.0012 -0.0019 0.0019 -3.786 -2.327 -2.026
H15 -0.0007 -0.0001 -0.0005 -2.556 2.117 -3.039
H16 -0.0005 -0.0016 0.0004 3.553 1.607 2.245
H17 0.0157 0.0087 0.0089 2.300 -2.834 3.245

CC#CC/C(CC#N)=N/O

Energy above the relaxed shape: 0.0175 hartree

atom Fx Fy Fz x y z
C1 -0.0005 0.0002 -0.0002 0.294 4.096 -5.095
C2 0.0001 -0.0001 0.0003 -0.733 2.460 -3.125
C3 0.0000 0.0005 -0.0004 -1.608 1.113 -1.509
C4 0.0017 0.0002 0.0049 -2.570 -0.549 0.482
C5 -0.0312 0.0255 0.0780 -0.572 -1.076 2.431
C6 -0.0035 0.0024 0.0055 1.931 -2.164 1.609
C7 -0.0007 -0.0007 -0.0003 1.609 -4.140 -0.296
N8 0.0002 0.0008 0.0006 1.318 -5.711 -1.787
N9 0.0153 -0.0275 -0.1270 -1.150 -0.417 4.933
O10 0.0057 0.0028 0.0300 0.896 -1.008 6.367
H11 0.0002 -0.0001 -0.0001 1.988 3.268 -5.914
H12 0.0001 0.0000 0.0001 -1.081 4.362 -6.601
H13 0.0000 -0.0001 0.0000 0.779 5.943 -4.331
H14 -0.0006 0.0002 0.0000 -4.185 0.299 1.431
H15 -0.0004 -0.0003 -0.0003 -3.185 -2.331 -0.358
H16 0.0005 0.0002 0.0000 3.077 -0.656 0.793
H17 0.0008 -0.0004 0.0002 2.935 -2.929 3.227
H18 0.0122 -0.0035 0.0088 0.205 -0.502 7.966

CC#CCC(=O)O/N=C\c1ccc(C#N)cc1

Energy above the relaxed shape: 0.0325 hartree

atom Fx Fy Fz x y z
C1 0.0523 0.0252 -0.0117 5.675 3.130 0.581
C2 0.0001 0.0015 0.0132 4.422 2.897 -1.831
C3 -0.0263 -0.0055 -0.0497 3.254 2.753 -3.759
C4 0.0086 0.0043 0.0350 1.798 2.501 -6.244
C5 -0.0162 0.0488 -0.0653 -1.071 2.356 -5.829
O6 0.0341 -0.0253 0.0335 -2.592 3.334 -7.299
O7 0.0127 -0.0196 0.0285 -1.630 1.131 -3.741
N8 -0.0367 -0.0005 -0.0036 -4.174 0.837 -3.365
C9 0.0045 0.0041 0.0019 -4.752 -0.293 -1.302
C10 -0.1043 -0.0340 0.0402 -3.109 -1.250 0.715
C11 0.0630 0.0146 -0.0169 -4.594 -2.544 2.724
C12 -0.0681 0.0069 -0.0258 -3.300 -3.585 4.810
C13 0.0753 -0.0050 0.0126 -0.781 -3.300 4.932
C14 -0.0408 0.0366 -0.0689 0.568 -4.412 7.104
N15 0.0335 -0.0263 0.0525 1.651 -5.220 8.756
C16 -0.0329 -0.0153 0.0309 0.683 -2.069 3.020
C17 0.0763 0.0169 -0.0095 -0.624 -1.066 0.992
H18 -0.0120 0.0024 0.0012 7.386 1.918 0.625
H19 -0.0158 -0.0044 0.0172 4.526 2.706 2.150
H20 -0.0153 -0.0222 -0.0011 6.498 5.105 0.804
H21 -0.0033 -0.0055 0.0034 2.202 4.106 -7.485
H22 0.0005 -0.0005 -0.0022 2.386 0.758 -7.161
H23 0.0194 0.0035 -0.0084 -6.819 -0.523 -0.972
H24 -0.0194 -0.0020 -0.0023 -6.574 -2.669 2.573
H25 0.0106 0.0033 -0.0007 -4.444 -4.571 6.215
H26 0.0032 0.0005 -0.0030 2.687 -1.884 3.281
H27 -0.0030 -0.0025 -0.0010 0.505 -0.042 -0.374

CN(/C=C\C=O)CF

Energy above the relaxed shape: 0.2085 hartree

atom Fx Fy Fz x y z
C1 -0.1419 -0.1288 -0.0691 -2.203 0.987 -1.067
N2 0.2522 -0.0452 0.1099 -0.037 1.465 -0.233
C3 -0.2439 -0.0818 -0.0074 1.855 -0.533 0.510
C4 0.2466 0.1148 0.0015 0.855 -3.397 0.684
C5 -0.1290 -0.0442 -0.0234 -1.149 -4.344 1.748
O6 -0.0101 -0.0156 0.0304 -3.014 -2.989 2.151
C7 0.0688 -0.0555 0.0500 1.178 3.752 -0.714
F8 0.0198 0.0202 -0.0678 1.941 3.685 -3.054
H9 -0.0246 0.0585 -0.0374 -2.756 2.194 -2.430
H10 -0.0113 0.0344 0.0499 -2.061 -0.864 -2.621
H11 -0.0064 -0.0090 -0.0125 -3.603 0.695 0.428
H12 0.1151 0.0276 -0.0149 3.623 -0.286 0.188
H13 -0.0517 0.0252 -0.0340 2.816 -4.565 1.412
H14 -0.0033 0.0191 0.0303 -1.321 -6.464 1.185
H15 -0.0262 0.0010 -0.0133 2.925 3.939 0.541
H16 -0.0541 0.0793 0.0076 -0.118 5.023 -0.302

C[S@](=O)/C=C\[C@H](O)[N+](=O)[O-]

Energy above the relaxed shape: 0.0410 hartree

atom Fx Fy Fz x y z
C1 0.0011 0.0003 -0.0015 1.009 -4.416 -0.374
S2 0.0018 -0.0160 -0.0078 0.269 -2.347 -2.965
O3 -0.0003 0.0037 0.0020 2.505 -0.675 -3.290
C4 0.0205 -0.0826 -0.0491 -2.230 -0.744 -1.388
C5 -0.1358 0.0888 0.0833 -1.958 1.381 -0.360
C6 0.0432 0.0059 -0.0089 -0.261 3.366 0.395
O7 0.0140 0.0134 -0.0003 1.647 3.724 -1.254
N8 0.0010 0.0000 0.0065 0.743 2.437 3.002
O9 0.0000 0.0001 -0.0009 2.543 1.010 2.990
O10 0.0001 0.0009 -0.0003 -0.424 3.144 4.860
H11 0.0000 0.0000 0.0003 1.687 -3.259 1.184
H12 -0.0002 0.0000 0.0007 2.483 -5.679 -1.049
H13 -0.0002 -0.0003 0.0000 -0.667 -5.486 0.146
H14 -0.0002 0.0065 0.0035 -3.958 -1.841 -1.538
H15 0.0609 -0.0162 -0.0256 -4.139 2.000 0.585
H16 -0.0059 -0.0046 -0.0023 -1.104 5.176 0.866
H17 0.0001 0.0002 0.0003 2.218 2.105 -1.968